Relaxed molecules: calculated positions (Å); atoms in the order of the SMILES, hydrogens last

atom x y z
N1 -0.283 1.809 -2.311
C2 -0.596 0.733 -1.412
C3 0.490 -0.264 -1.149
C4 0.105 0.732 -0.084
C5 -0.648 0.314 1.126
C6 -0.338 -0.694 1.947
C7 0.866 -1.560 1.825
F8 0.476 -2.885 1.620
H9 -0.878 2.608 -2.141
H10 -0.424 1.526 -3.272
H11 -1.609 0.338 -1.401
H12 0.202 -1.293 -1.000
H13 1.425 -0.102 -1.664
H14 0.788 1.563 0.041
H15 -1.534 0.896 1.357
H16 -0.989 -0.908 2.786
H17 1.450 -1.544 2.744
H18 1.497 -1.267 0.990

Bonds of each atom but hydrogen, with their lengths:
N1: C2 1.437, H9 1.011, H10 1.012
C2: N1 1.437, C3 1.498, C4 1.502, H11 1.087
C3: C2 1.498, C4 1.508, H12 1.079, H13 1.080
C4: C2 1.502, C3 1.508, C5 1.485, H14 1.083
C5: C4 1.485, C6 1.336, H15 1.085
C6: C5 1.336, C7 1.488, H16 1.083
C7: C6 1.488, F8 1.396, H17 1.089, H18 1.087
F8: C7 1.396

Double bond: C5=C6

C5=C6 Z: C4 and C7 on the same side

SMILES: N[C@H]1C[C@@H]1/C=C\CF


atom x y z
C1 -2.122 -0.951 1.421
O2 -1.420 -0.983 0.181
P3 -0.834 0.420 -0.369
O4 -0.114 -0.119 -1.690
C5 0.726 -1.283 -1.678
O6 0.398 0.530 0.722
C7 1.100 1.755 0.760
S8 2.562 1.803 -0.305
H9 -2.819 -0.112 1.454
H10 -2.676 -1.880 1.497
H11 -1.420 -0.870 2.249
H12 1.232 -1.307 -2.636
H13 1.457 -1.210 -0.876
H14 0.119 -2.175 -1.550
H15 1.476 1.887 1.771
H16 0.442 2.587 0.509
H17 1.896 1.911 -1.460

Bonds of each atom but hydrogen, with their lengths:
C1: O2 1.425, H9 1.091, H10 1.084, H11 1.089
O2: C1 1.425, P3 1.617
P3: O2 1.617, O4 1.598, O6 1.649
O4: P3 1.598, C5 1.435
C5: O4 1.435, H12 1.084, H13 1.088, H14 1.087
O6: P3 1.649, C7 1.412
C7: O6 1.412, S8 1.809, H15 1.087, H16 1.090
S8: C7 1.809, H17 1.338

SMILES: COP(OC)OCS


atom x y z
C1 1.424 1.212 1.285
N2 1.161 0.873 -0.104
C3 2.215 1.439 -0.934
C4 1.036 -0.574 -0.272
C5 1.096 -1.006 -1.743
O6 0.289 -0.268 -2.634
C7 -0.231 -1.101 0.411
P8 -1.810 -0.376 -0.221
C9 -2.977 -1.521 0.612
C10 -2.028 1.097 0.843
H11 2.364 0.766 1.648
H12 0.617 0.879 1.930
H13 1.503 2.294 1.379
H14 2.295 2.503 -0.716
H15 1.970 1.322 -1.984
H16 3.196 0.979 -0.733
H17 1.898 -1.081 0.204
H18 0.851 -2.073 -1.777
H19 2.116 -0.904 -2.111
H20 -0.607 -0.233 -2.274
H21 -0.292 -2.175 0.218
H22 -0.182 -0.986 1.496
H23 -2.914 -2.508 0.157
H24 -2.761 -1.607 1.678
H25 -3.996 -1.157 0.489
H26 -1.295 1.850 0.562
H27 -1.914 0.852 1.901
H28 -3.028 1.502 0.684

Bonds of each atom but hydrogen, with their lengths:
C1: N2 1.454, H11 1.102, H12 1.085, H13 1.089
N2: C1 1.454, C3 1.456, C4 1.462
C3: N2 1.456, H14 1.089, H15 1.085, H16 1.102
C4: N2 1.462, C5 1.534, C7 1.533, H17 1.108
C5: C4 1.534, O6 1.411, H18 1.095, H19 1.089
O6: C5 1.411, H20 0.966
C7: C4 1.533, P8 1.849, H21 1.093, H22 1.092
P8: C7 1.849, C9 1.835, C10 1.830
C9: P8 1.835, H23 1.089, H24 1.091, H25 1.089
C10: P8 1.830, H26 1.088, H27 1.092, H28 1.091

C4 [C@H]: H17, C5, C7 anticlockwise seen from N2

SMILES: CN(C)[C@H](CO)CP(C)C


atom x y z
N1 -1.968 -3.175 1.081
C2 -1.508 -2.978 0.039
C3 -0.950 -2.669 -1.278
C4 -1.504 -1.354 -1.826
C5 -1.178 -0.183 -0.919
N6 -1.871 1.011 -1.526
O7 -1.117 1.880 -1.871
O8 0.200 -0.064 -0.834
C9 0.734 0.683 0.191
C10 -0.013 1.465 1.062
C11 0.641 2.162 2.077
C12 2.018 2.089 2.217
C13 2.755 1.308 1.329
C14 2.118 0.604 0.319
H15 0.133 -2.608 -1.188
H16 -1.187 -3.488 -1.956
H17 -1.065 -1.167 -2.805
H18 -2.586 -1.412 -1.943
H19 -1.646 -0.308 0.063
H20 -1.083 1.558 0.962
H21 0.058 2.770 2.752
H22 2.515 2.637 3.004
H23 3.830 1.245 1.427
H24 2.673 -0.008 -0.377

Bonds of each atom but hydrogen, with their lengths:
N1: C2 1.156
C2: N1 1.156, C3 1.463
C3: C2 1.463, C4 1.529, H15 1.088, H16 1.089
C4: C3 1.529, C5 1.517, H17 1.089, H18 1.090
C5: C4 1.517, N6 1.508, O8 1.386, H19 1.095
N6: C5 1.508, O7 1.201
O7: N6 1.201
O8: C5 1.386, C9 1.376
C9: O8 1.376, C10 1.389, C14 1.392
C10: C9 1.389, C11 1.394, H20 1.079
C11: C10 1.394, C12 1.386, H21 1.079
C12: C11 1.386, C13 1.393, H22 1.080
C13: C12 1.393, C14 1.386, H23 1.081
C14: C9 1.392, C13 1.386, H24 1.080

Double bond: N6=O7
Triple bond: N1#C2
Aromatic bonds: C9:C10, C9:C14, C10:C11, C11:C12, C12:C13, C13:C14

C5 [C@H]: H19, N6, O8 anticlockwise seen from C4

SMILES: N#CCC[C@H](N=O)Oc1ccccc1